Conformers, calculated (gas phase, atoms numbered as in the SMILES, hydrogens last, ±0.4 kJ/mol)

C#Cc1ccc2c(Cc3ccccc3)c[nH]c2c1:

| conformer | shape | energy above the lowest (kJ/mol) |
| --- | --- | --- |
| 1 | C6-C7-C8-C9 -178°; C7-C8-C9-C10 -90° | 0.0 |
| 2 | C6-C7-C8-C9 -56°; C7-C8-C9-C10 -42° | 0.4 |
| 3 | C6-C7-C8-C9 -57°; C7-C8-C9-C10 -46° | 0.4 |

C=C(CF)CO/C=C/c1ccc(OC)cc1:

| conformer | shape | energy above the lowest (kJ/mol) |
| --- | --- | --- |
| 1 | C1-C2-C3-F4 -121°; C1-C2-C5-O6 -121°; C2-C5-O6-C7 -180°; C5-O6-C7-C8 1°; C7-C8-C9-C10 21° | 0.0 |
| 2 | C1-C2-C3-F4 -118°; C1-C2-C5-O6 6°; C2-C5-O6-C7 82°; C5-O6-C7-C8 -5°; C7-C8-C9-C10 -26° | 2.0 |
| 3 | C1-C2-C3-F4 -116°; C1-C2-C5-O6 -112°; C2-C5-O6-C7 -100°; C5-O6-C7-C8 8°; C7-C8-C9-C10 -155° | 5.2 |
| 4 | C1-C2-C3-F4 -1°; C1-C2-C5-O6 -127°; C2-C5-O6-C7 67°; C5-O6-C7-C8 177°; C7-C8-C9-C10 156° | 5.2 |
| 5 | C1-C2-C3-F4 -3°; C1-C2-C5-O6 -4°; C2-C5-O6-C7 -179°; C5-O6-C7-C8 -2°; C7-C8-C9-C10 -28° | 6.0 |

C=C(CF)CO/C=C\c1ccc(OC)cc1:

| conformer | shape | energy above the lowest (kJ/mol) |
| --- | --- | --- |
| 1 | C1-C2-C3-F4 -125°; C1-C2-C5-O6 -126°; C2-C5-O6-C7 71°; C5-O6-C7-C8 -157°; C7-C8-C9-C10 178° | 0.0 |
| 2 | C1-C2-C3-F4 -125°; C1-C2-C5-O6 -129°; C2-C5-O6-C7 70°; C5-O6-C7-C8 -152°; C7-C8-C9-C10 -4° | 0.4 |
| 3 | C1-C2-C3-F4 -5°; C1-C2-C5-O6 -131°; C2-C5-O6-C7 68°; C5-O6-C7-C8 -148°; C7-C8-C9-C10 -14° | 1.5 |
| 4 | C1-C2-C3-F4 123°; C1-C2-C5-O6 121°; C2-C5-O6-C7 165°; C5-O6-C7-C8 172°; C7-C8-C9-C10 179° | 3.7 |
| 5 | C1-C2-C3-F4 -122°; C1-C2-C5-O6 -120°; C2-C5-O6-C7 -165°; C5-O6-C7-C8 -172°; C7-C8-C9-C10 1° | 3.8 |

C[C@H]1CNC[C@H]1NCOC(F)(F)F:

| conformer | shape | energy above the lowest (kJ/mol) |
| --- | --- | --- |
| 1 | C5-C6-N7-C8 -80°; C6-N7-C8-O9 64°; N7-C8-O9-C10 -170°; C8-O9-C10-F11 -58° | 0.0 |
| 2 | C5-C6-N7-C8 -177°; C6-N7-C8-O9 62°; N7-C8-O9-C10 -172°; C8-O9-C10-F11 62° | 1.6 |
| 3 | C5-C6-N7-C8 -154°; C6-N7-C8-O9 64°; N7-C8-O9-C10 -156°; C8-O9-C10-F11 64° | 1.9 |
| 4 | C5-C6-N7-C8 -154°; C6-N7-C8-O9 64°; N7-C8-O9-C10 -168°; C8-O9-C10-F11 -178° | 2.1 |
| 5 | C5-C6-N7-C8 -62°; C6-N7-C8-O9 -61°; N7-C8-O9-C10 172°; C8-O9-C10-F11 178° | 3.8 |

C[C@H]1CNC[C@@H]1NCOC(F)(F)F:

| conformer | shape | energy above the lowest (kJ/mol) |
| --- | --- | --- |
| 1 | C5-C6-N7-C8 162°; C6-N7-C8-O9 66°; N7-C8-O9-C10 -168°; C8-O9-C10-F11 -177° | 0.0 |
| 2 | C5-C6-N7-C8 75°; C6-N7-C8-O9 -66°; N7-C8-O9-C10 169°; C8-O9-C10-F11 57° | 0.5 |
| 3 | C5-C6-N7-C8 173°; C6-N7-C8-O9 -63°; N7-C8-O9-C10 172°; C8-O9-C10-F11 177° | 1.5 |
| 4 | C5-C6-N7-C8 62°; C6-N7-C8-O9 61°; N7-C8-O9-C10 -168°; C8-O9-C10-F11 -178° | 4.4 |
| 5 | C5-C6-N7-C8 165°; C6-N7-C8-O9 68°; N7-C8-O9-C10 -172°; C8-O9-C10-F11 63° | 4.5 |

C#Cc1cc(NC(=O)CC(=O)COC)co1:

| conformer | shape | energy above the lowest (kJ/mol) |
| --- | --- | --- |
| 1 | C4-C5-N6-C7 179°; C5-N6-C7-O8 1°; N6-C7-C9-C10 4°; C7-C9-C10-O11 -3°; C9-C10-C12-O13 4°; hydrogen bond N6-H···O11 1.88 Å | 0.0 |
| 2 | C4-C5-N6-C7 177°; C5-N6-C7-O8 1°; N6-C7-C9-C10 35°; C7-C9-C10-O11 -43°; C9-C10-C12-O13 174°; hydrogen bond N6-H···O11 1.96 Å | 3.1 |
| 3 | C4-C5-N6-C7 179°; C5-N6-C7-O8 1°; N6-C7-C9-C10 36°; C7-C9-C10-O11 -45°; C9-C10-C12-O13 179°; hydrogen bond N6-H···O11 1.97 Å | 3.5 |
| 4 | C4-C5-N6-C7 -176°; C5-N6-C7-O8 -3°; N6-C7-C9-C10 -144°; C7-C9-C10-O11 -136°; C9-C10-C12-O13 24° | 5.3 |
| 5 | C4-C5-N6-C7 -178°; C5-N6-C7-O8 -2°; N6-C7-C9-C10 -145°; C7-C9-C10-O11 -135°; C9-C10-C12-O13 24° | 5.3 |